**Conformers of CC(=O)[C@@H]1CSC[C@@H](C(N)=O)C1, calculated (gas phase, atoms numbered as in the SMILES, hydrogens last, ±0.004 eV)**

conformer,shape,energy above the lowest (eV)
1,C1-C2-C4-C5 -157°; C7-C8-C9-N10 11°; C8-C9-N10-H22 174°; C2 on C4 equatorial; C9 on C8 axial,0.000
2,C1-C2-C4-C5 90°; C7-C8-C9-N10 18°; C8-C9-N10-H22 174°; C2 on C4 equatorial; C9 on C8 axial,0.093
3,C1-C2-C4-C5 -79°; C7-C8-C9-N10 151°; C8-C9-N10-H22 170°; C2 on C4 equatorial; C9 on C8 axial,0.108
4,C1-C2-C4-C5 47°; C7-C8-C9-N10 22°; C8-C9-N10-H22 174°; C2 on C4 equatorial; C9 on C8 axial,0.113